# Computed geometry (isolated molecules, Å, at the energy minimum)

23
C8H13NO
H -0.05 1.75 0.33
H -1.00 1.98 -1.98
H 1.14 -2.64 0.09
C 1.13 -2.32 -0.94
C 0.06 1.83 -1.78
C 0.53 -1.19 -1.31
C -0.18 -0.25 -0.39
H 0.53 -0.89 -2.35
H -1.47 -0.70 3.89
C -0.69 -0.95 3.18
H -2.56 0.53 2.30
H 2.02 2.09 -2.51
H -1.24 -0.21 -0.64
O -0.04 -0.73 0.95
C 0.96 2.23 -2.68
H 1.62 -2.94 -1.67
H 0.27 -0.57 3.54
C 0.39 1.17 -0.48
H -0.60 -2.03 3.10
H 1.47 1.13 -0.34
H 0.66 2.71 -3.60
C -0.99 -0.36 1.83
N -1.96 0.38 1.50
SMILES: C=CC[C@@H](C=C)OC(C)=N

14
C5H5ClF2O
C 1.60 0.39 -0.06
H -0.30 -1.72 -0.33
H -0.22 1.22 0.63
O 0.33 1.39 -2.30
F 2.04 -0.69 -0.75
C -0.39 0.94 -1.45
H 2.08 1.28 -0.48
C -0.55 -0.85 0.27
H -1.48 0.85 -1.61
Cl -2.16 -2.43 1.72
C 0.09 0.46 -0.09
C -1.39 -0.95 1.29
H -1.66 -0.13 1.93
F 2.02 0.24 1.23
SMILES: O=C[C@@H](/C=C/Cl)C(F)F

14
C6H4BrNO2
O 3.00 0.26 -0.57
C -1.82 -0.69 0.32
C 0.66 0.31 -0.11
Br -1.08 -3.41 -0.01
H 1.35 -1.70 -0.38
C 2.02 0.92 -0.34
H -2.82 -1.06 0.49
H 1.12 2.52 -0.06
C -0.77 -1.56 0.05
H -2.33 1.38 0.55
O 2.03 2.25 -0.26
C -1.54 0.67 0.35
C 0.50 -1.07 -0.17
N -0.33 1.17 0.14
SMILES: O=C(O)c1cc(Br)ccn1

29
C8H18NOP
H -0.55 1.62 1.35
H 1.85 2.39 1.41
H 0.85 -0.03 -1.74
H 3.61 0.82 0.52
H -1.24 -1.86 -2.20
C -1.86 0.91 -1.92
H 2.35 -1.17 0.47
C 1.61 1.36 1.16
H 1.70 0.77 2.08
H 0.10 1.92 -0.25
C -1.91 -1.84 -1.34
C 0.18 1.27 0.62
H -1.62 -2.62 -0.64
C 2.59 0.81 0.13
N 2.27 -0.54 -0.31
H -1.80 1.95 -1.59
O -0.06 -1.11 1.24
H -1.03 0.70 -2.60
H -0.21 0.02 2.99
P -1.92 -0.22 -0.47
H -2.79 0.79 -2.47
H -1.76 -0.45 2.26
H 0.72 -1.67 -1.08
H 2.59 1.46 -0.75
C 0.91 -0.63 -0.82
H -2.92 -2.05 -1.69
C -0.15 -0.16 0.17
H -0.74 -1.67 3.05
C -0.73 -0.77 2.44
SMILES: CO[C@@]1(P(C)C)CCCNC1

32
C11H18O3
H -3.72 0.72 -2.73
H 3.99 -1.23 -0.81
C -2.78 0.20 -2.87
H -2.11 0.82 -3.44
C 2.90 -1.21 -0.72
C 0.12 0.68 0.38
H -2.94 -0.76 -3.36
H 2.55 1.51 -0.89
C -2.98 -0.95 1.31
C 2.97 1.16 0.06
H 2.48 -0.90 -1.68
C -3.98 -0.07 1.30
H -3.12 -1.97 1.63
C -2.00 0.93 -0.81
C 3.11 -0.70 1.71
H 2.78 -1.71 1.97
O -2.20 -0.12 -1.60
C 0.98 -0.32 0.54
H 4.20 -0.71 1.63
H -1.73 1.28 1.25
H 0.59 -1.30 0.79
H 0.45 1.68 0.12
O -1.69 -0.75 0.95
H 2.83 -0.03 2.53
H 4.05 1.16 -0.03
O -2.25 2.07 -1.11
H 2.69 1.87 0.84
C 2.48 -0.24 0.39
H 2.56 -2.22 -0.51
H -3.89 0.96 0.99
H -4.95 -0.40 1.64
C -1.37 0.55 0.53
SMILES: C=CO[C@@H](/C=C/C(C)(C)C)C(=O)OC

20
C4H8N2O5S
H 0.40 -2.80 -2.30
N 1.59 2.66 1.40
H 1.18 1.59 -0.86
H 0.45 -1.01 -2.13
C -1.65 -0.59 -0.02
C 0.79 1.45 1.71
O 2.49 2.54 0.58
C -0.17 -1.90 -2.07
C 0.07 0.92 0.50
H -1.84 -0.04 -0.94
H -1.04 -1.83 -2.71
O -0.99 0.20 0.94
O 1.29 3.69 1.97
H 0.09 1.71 2.49
H 1.49 0.69 2.06
O 0.44 -2.12 0.46
H -2.57 -0.94 0.44
O -1.66 -3.17 -0.38
S -0.71 -2.10 -0.40
N 0.34 1.04 -0.73
SMILES: CS(=O)(=O)COC(=N)C[N+](=O)[O-]